Conformers (calculated, isolated molecules, atoms numbered as in the SMILES, hydrogens last, machine-learned potential, ±0.1 kcal/mol)

c1ccc(CC[C@@H]2C[C@@H]3CCCC[C@H]3CS2)cc1:

| conformer | shape | ΔE (kcal/mol) |
| --- | --- | --- |
| 1 | C3-C4-C5-C6 -101°; C4-C5-C6-C7 58°; C5-C6-C7-C8 -174°; C6 on C7 equatorial; C10 on C9 equatorial; C13 on C14 equatorial; C8 on C9 equatorial; C15 on C14 equatorial | 0.00 |
| 2 | C3-C4-C5-C6 114°; C4-C5-C6-C7 -55°; C5-C6-C7-C8 -63°; C6 on C7 equatorial; C10 on C9 equatorial; C13 on C14 equatorial; C8 on C9 equatorial; C15 on C14 equatorial | 1.00 |
| 3 | C3-C4-C5-C6 -92°; C4-C5-C6-C7 174°; C5-C6-C7-C8 -173°; C6 on C7 equatorial; C10 on C9 equatorial; C13 on C14 equatorial; C8 on C9 equatorial; C15 on C14 equatorial | 1.14 |
| 4 | C3-C4-C5-C6 82°; C4-C5-C6-C7 180°; C5-C6-C7-C8 -71°; C6 on C7 equatorial; C10 on C9 equatorial; C13 on C14 equatorial; C8 on C9 equatorial; C15 on C14 equatorial | 1.74 |

c1ccc(CC[C@@H]2CC[C@@H](CCc3ncncn3)N2)cc1:

| conformer | shape | ΔE (kcal/mol) |
| --- | --- | --- |
| 1 | C3-C4-C5-C6 -73°; C4-C5-C6-C7 -66°; C5-C6-C7-C8 -73°; C9-C10-C11-C12 59°; C10-C11-C12-C13 61° | 0.00 |
| 2 | C3-C4-C5-C6 119°; C4-C5-C6-C7 -77°; C5-C6-C7-C8 175°; C9-C10-C11-C12 -67°; C10-C11-C12-C13 -67° | 0.76 |
| 3 | C3-C4-C5-C6 -53°; C4-C5-C6-C7 -75°; C5-C6-C7-C8 75°; C9-C10-C11-C12 -59°; C10-C11-C12-C13 -56° | 2.29 |
| 4 | C3-C4-C5-C6 87°; C4-C5-C6-C7 179°; C5-C6-C7-C8 -65°; C9-C10-C11-C12 -63°; C10-C11-C12-C13 -60° | 2.64 |
| 5 | C3-C4-C5-C6 -65°; C4-C5-C6-C7 -69°; C5-C6-C7-C8 -173°; C9-C10-C11-C12 -64°; C10-C11-C12-C13 -178° | 2.86 |

c1ccc(CC[C@@H]2CCC[C@H]3C[C@H]23)cc1:

| conformer | shape | ΔE (kcal/mol) |
| --- | --- | --- |
| 1 | C3-C4-C5-C6 74°; C4-C5-C6-C7 63°; C5-C6-C7-C8 -175° | 0.00 |
| 2 | C3-C4-C5-C6 -88°; C4-C5-C6-C7 -175°; C5-C6-C7-C8 -173° | 0.24 |
| 3 | C3-C4-C5-C6 87°; C4-C5-C6-C7 -179°; C5-C6-C7-C8 -173° | 0.25 |
| 4 | C3-C4-C5-C6 96°; C4-C5-C6-C7 -69°; C5-C6-C7-C8 -161° | 0.82 |
| 5 | C3-C4-C5-C6 16°; C4-C5-C6-C7 176°; C5-C6-C7-C8 -172° | 1.47 |

c1ccc(CC[C@@H]2CCC[C@H]3CCCCN[C@H]3C2)cc1:

| conformer | shape | ΔE (kcal/mol) |
| --- | --- | --- |
| 1 | C3-C4-C5-C6 104°; C4-C5-C6-C7 -58°; C5-C6-C7-C8 -137° | 0.00 |
| 2 | C3-C4-C5-C6 -86°; C4-C5-C6-C7 -174°; C5-C6-C7-C8 -58° | 0.58 |
| 3 | C3-C4-C5-C6 -119°; C4-C5-C6-C7 52°; C5-C6-C7-C8 -177° | 1.38 |
| 4 | C3-C4-C5-C6 65°; C4-C5-C6-C7 64°; C5-C6-C7-C8 51° | 1.38 |
| 5 | C3-C4-C5-C6 -90°; C4-C5-C6-C7 173°; C5-C6-C7-C8 -174° | 1.96 |